Bond dissociation enthalpies, computed (isolated molecules, 298.15 K, some bonds left out, ±2 kJ/mol):

**C=CC(CC#N)OC(=O)CP(C)C**

bond	radicals formed	bond dissociation enthalpy (kJ/mol)
C-C	[CH2]C(C=C)OC(=O)CP(C)C + [C]#N	508.0
C-H	[CH]=CC(CC#N)OC(=O)CP(C)C + hydrogen atom, [H]	466.5
C-H	C=[C]C(CC#N)OC(=O)CP(C)C + hydrogen atom, [H]	461.4
C-O	C=CC([O])CC#N + CP(C)C[C]=O	426.2
C-C	vinyl radical, [CH]=C + CP(C)CC(=O)O[CH]CC#N	418.7
C-H	[CH2]P(C)CC(=O)OC(C=C)CC#N + hydrogen atom, [H]	405.6
C-H	C=CC([CH]C#N)OC(=O)CP(C)C + hydrogen atom, [H]	396.1
C-C	C=CC(CC#N)O[C]=O + [CH2]P(C)C	383.1
C-H	C=CC(CC#N)OC(=O)[CH]P(C)C + hydrogen atom, [H]	382.2
C-H	C=C[C](CC#N)OC(=O)CP(C)C + hydrogen atom, [H]	361.0
C-O	C=C[CH]CC#N + CP(C)CC([O])=O	317.5
C-P	C=CC(CC#N)OC(=O)C[P]C + methyl radical, [CH3]	316.0
C-P	[CH2]C(=O)OC(C=C)CC#N + C[P]C	298.6
C-C	C=C[CH]OC(=O)CP(C)C + [CH2]C#N	282.0

**C=CC(CC(=O)O)OC(=O)CCOC**

bond	radicals formed	bond dissociation enthalpy (kJ/mol)
C-H	[CH]=CC(CC(=O)O)OC(=O)CCOC + hydrogen atom, [H]	468.7
C-H	C=[C]C(CC(=O)O)OC(=O)CCOC + hydrogen atom, [H]	458.7
C-O	C=CC(C[C]=O)OC(=O)CCOC + hydroxyl radical, [OH]	454.1
O-H	C=CC(CC([O])=O)OC(=O)CCOC + hydrogen atom, [H]	453.9
C-O	C=CC([O])CC(=O)O + COCC[C]=O	422.2
C-C	vinyl radical, [CH]=C + COCCC(=O)O[CH]CC(=O)O	417.7
C-H	[CH2]OCCC(=O)OC(C=C)CC(=O)O + hydrogen atom, [H]	405.4
C-H	C=CC([CH]C(=O)O)OC(=O)CCOC + hydrogen atom, [H]	402.3
C-H	C=CC(CC(=O)O)OC(=O)[CH]COC + hydrogen atom, [H]	400.3
C-H	C=CC(CC(=O)O)OC(=O)C[CH]OC + hydrogen atom, [H]	400.3
C-C	C=CC(CC(=O)O)O[C]=O + [CH2]COC	391.6
C-C	[CH2]C(C=C)OC(=O)CCOC + O=[C]O	390.3
C-O	[CH2]CC(=O)OC(C=C)CC(=O)O + methoxy radical, C[O]	357.3
C-H	C=C[C](CC(=O)O)OC(=O)CCOC + hydrogen atom, [H]	356.6
C-O	C=CC(CC(=O)O)OC(=O)CC[O] + methyl radical, [CH3]	352.8
C-C	[CH2]C(=O)OC(C=C)CC(=O)O + [CH2]OC	347.1
C-O	C=C[CH]CC(=O)O + COCCC([O])=O	313.4
C-C	C=C[CH]OC(=O)CCOC + [CH2]C(=O)O	293.4

**C=CC(CC(=O)O)OC(C)=O**

bond	radicals formed	bond dissociation enthalpy (kJ/mol)
C-H	[CH]=CC(CC(=O)O)OC(C)=O + hydrogen atom, [H]	469.8
O-H	C=CC(CC([O])=O)OC(C)=O + hydrogen atom, [H]	460.1
C-O	C=CC(C[C]=O)OC(C)=O + hydroxyl radical, [OH]	459.6
C-H	C=[C]C(CC(=O)O)OC(C)=O + hydrogen atom, [H]	458.7
C-O	C=CC([O])CC(=O)O + acetyl radical, C[C]=O	421.2
C-C	vinyl radical, [CH]=C + CC(=O)O[CH]CC(=O)O	417.2
C-H	[CH2]C(=O)OC(C=C)CC(=O)O + hydrogen atom, [H]	412.8
C-H	C=CC([CH]C(=O)O)OC(C)=O + hydrogen atom, [H]	402.8
C-C	C=CC(CC(=O)O)O[C]=O + methyl radical, [CH3]	393.3
C-C	[CH2]C(C=C)OC(C)=O + O=[C]O	391.7
C-H	C=C[C](CC(=O)O)OC(C)=O + hydrogen atom, [H]	357.9
C-O	C=C[CH]CC(=O)O + CC([O])=O	312.3
C-C	C=C[CH]OC(C)=O + [CH2]C(=O)O	294.2

**C=CC(CC(C)=O)OC(=O)CC=O**

bond	radicals formed	bond dissociation enthalpy (kJ/mol)
C-H	[CH]=CC(CC(C)=O)OC(=O)CC=O + hydrogen atom, [H]	465.5
C-H	C=[C]C(CC(C)=O)OC(=O)CC=O + hydrogen atom, [H]	458.5
C-O	C=CC([O])CC(C)=O + O=[C]CC=O	421.9
C-C	vinyl radical, [CH]=C + CC(=O)C[CH]OC(=O)CC=O	418.8
C-H	[CH2]C(=O)CC(C=C)OC(=O)CC=O + hydrogen atom, [H]	402.9
C-H	C=CC([CH]C(C)=O)OC(=O)CC=O + hydrogen atom, [H]	394.9
C-H	C=CC(CC(C)=O)OC(=O)[CH]C=O + hydrogen atom, [H]	380.3
C-H	C=CC(CC(C)=O)OC(=O)C[C]=O + hydrogen atom, [H]	377.2
C-H	C=C[C](CC(C)=O)OC(=O)CC=O + hydrogen atom, [H]	357.5
C-C	C=CC(C[C]=O)OC(=O)CC=O + methyl radical, [CH3]	357.1
C-C	[CH2]C(C=C)OC(=O)CC=O + acetyl radical, C[C]=O	354.8
C-C	C=CC(CC(C)=O)O[C]=O + [CH2]C=O	352.7
C-C	[CH2]C(=O)OC(C=C)CC(C)=O + formyl radical, [CH]=O	329.5
C-O	C=C[CH]CC(C)=O + [O]C(=O)CC=O	324.8
C-C	C=C[CH]OC(=O)CC=O + [CH2]C(C)=O	291.0

**C=CC(CC(C)=O)OC(=O)CN(C)C**

bond	radicals formed	bond dissociation enthalpy (kJ/mol)
C-H	[CH]=CC(CC(C)=O)OC(=O)CN(C)C + hydrogen atom, [H]	464.6
C-H	C=[C]C(CC(C)=O)OC(=O)CN(C)C + hydrogen atom, [H]	457.3
C-C	vinyl radical, [CH]=C + CC(=O)C[CH]OC(=O)CN(C)C	414.9
C-O	C=CC([O])CC(C)=O + CN(C)C[C]=O	408.3
C-H	[CH2]C(=O)CC(C=C)OC(=O)CN(C)C + hydrogen atom, [H]	402.1
C-H	C=CC([CH]C(C)=O)OC(=O)CN(C)C + hydrogen atom, [H]	392.2
C-H	[CH2]N(C)CC(=O)OC(C=C)CC(C)=O + hydrogen atom, [H]	386.7
C-C	C=CC(C[C]=O)OC(=O)CN(C)C + methyl radical, [CH3]	357.0
C-H	C=C[C](CC(C)=O)OC(=O)CN(C)C + hydrogen atom, [H]	357.0
C-C	[CH2]C(C=C)OC(=O)CN(C)C + acetyl radical, C[C]=O	351.8
C-C	C=CC(CC(C)=O)O[C]=O + [CH2]N(C)C	346.3
C-H	C=CC(CC(C)=O)OC(=O)[CH]N(C)C + hydrogen atom, [H]	336.6
C-N	C=CC(CC(C)=O)OC(=O)C[N]C + methyl radical, [CH3]	334.2
C-N	[CH2]C(=O)OC(C=C)CC(C)=O + C[N]C	311.8
C-C	C=C[CH]OC(=O)CN(C)C + [CH2]C(C)=O	287.5

**C=CC(CC)OC(C)=O**

bond	radicals formed	bond dissociation enthalpy (kJ/mol)
C-H	[CH]=CC(CC)OC(C)=O + hydrogen atom, [H]	467.2
C-H	C=[C]C(CC)OC(C)=O + hydrogen atom, [H]	458.2
C-H	[CH2]CC(C=C)OC(C)=O + hydrogen atom, [H]	427.5
C-O	C=CC([O])CC + acetyl radical, C[C]=O	420.5
C-H	C=CC([CH]C)OC(C)=O + hydrogen atom, [H]	419.0
C-C	vinyl radical, [CH]=C + CC[CH]OC(C)=O	415.7
C-H	[CH2]C(=O)OC(C=C)CC + hydrogen atom, [H]	412.3
C-C	C=CC(CC)O[C]=O + methyl radical, [CH3]	390.5
C-C	[CH2]C(C=C)OC(C)=O + methyl radical, [CH3]	381.8
C-H	C=C[C](CC)OC(C)=O + hydrogen atom, [H]	356.7
C-O	C=C[CH]CC + CC([O])=O	317.3
C-C	C=C[CH]OC(C)=O + ethyl radical, [CH2]C	310.2